# Conformers (computed, gas phase, atoms numbered as in the SMILES, hydrogens last, ±0.1 kcal/mol)

## C#Cn1ncc(/C=N\O)c1Cc1cccc(OC)c1

{"conformer": "1", "shape": "C5-C6-C7-N8 3°; C7-N8-O9-H23 -180°; C6-C10-C11-C12 98°; C10-C11-C12-C13 135°; C15-C16-O17-C18 -179°", "energy_above_the_lowest_kcal_per_mol": 0.00}
{"conformer": "2", "shape": "C5-C6-C7-N8 3°; C7-N8-O9-H23 -180°; C6-C10-C11-C12 98°; C10-C11-C12-C13 132°; C15-C16-O17-C18 -179°", "energy_above_the_lowest_kcal_per_mol": 0.00}
{"conformer": "3", "shape": "C5-C6-C7-N8 -3°; C7-N8-O9-H23 180°; C6-C10-C11-C12 70°; C10-C11-C12-C13 49°; C15-C16-O17-C18 -1°", "energy_above_the_lowest_kcal_per_mol": 0.54}
{"conformer": "4", "shape": "C5-C6-C7-N8 -2°; C7-N8-O9-H23 -180°; C6-C10-C11-C12 102°; C10-C11-C12-C13 -29°; C15-C16-O17-C18 179°", "energy_above_the_lowest_kcal_per_mol": 0.70}
{"conformer": "5", "shape": "C5-C6-C7-N8 -3°; C7-N8-O9-H23 180°; C6-C10-C11-C12 74°; C10-C11-C12-C13 56°; C15-C16-O17-C18 -178°", "energy_above_the_lowest_kcal_per_mol": 0.75}

## C#Cn1ncc(CC(=O)Oc2nnns2)n1

{"conformer": "1", "shape": "C5-C6-C7-C8 -47°; C6-C7-C8-O9 11°; C7-C8-O10-C11 -178°; C8-O10-C11-N12 179°", "energy_above_the_lowest_kcal_per_mol": 0.00}
{"conformer": "2", "shape": "C5-C6-C7-C8 -66°; C6-C7-C8-O9 10°; C7-C8-O10-C11 -179°; C8-O10-C11-N12 180°", "energy_above_the_lowest_kcal_per_mol": 0.09}
{"conformer": "3", "shape": "C5-C6-C7-C8 -73°; C6-C7-C8-O9 9°; C7-C8-O10-C11 -179°; C8-O10-C11-N12 179°", "energy_above_the_lowest_kcal_per_mol": 0.14}

## C#Cn1ncc(O)n1

{"conformer": "1", "shape": "C5-C6-O7-H11 -180°", "energy_above_the_lowest_kcal_per_mol": 0.00}
{"conformer": "2", "shape": "C5-C6-O7-H11 0°", "energy_above_the_lowest_kcal_per_mol": 3.11}